Distorted molecules: computed positions (Å) and forces (meV/Å, ±9); atoms in the order of the SMILES, hydrogens last

CSSC[C@H]1CO1

Energy above the relaxed shape: 314 meV

atom x y z Fx Fy Fz
C1 -2.351 0.784 0.591 -310 -614 3351
S2 -1.385 0.289 2.128 -73 137 -1134
S3 0.428 1.137 1.786 211 152 54
C4 1.361 -0.033 0.747 -1585 -1442 490
C5 1.045 0.025 -0.692 385 774 -691
C6 1.141 -1.147 -1.579 552 1071 -13
O7 -0.087 -0.664 -1.155 -1838 163 331
H8 -2.010 0.288 -0.242 870 -966 -1770
H9 -3.332 0.435 0.889 -381 116 -290
H10 -2.305 1.832 0.566 -41 1259 -348
H11 2.384 0.155 0.901 1361 481 316
H12 1.152 -1.058 1.102 76 431 42
H13 1.158 1.016 -1.136 30 -239 -52
H14 1.355 -0.974 -2.603 246 -19 -799
H15 1.408 -2.072 -1.173 497 -1307 511

CS(=O)(=O)CC(=O)OCBr

Energy above the relaxed shape: 326 meV

atom x y z Fx Fy Fz
C1 2.056 -0.045 1.510 -1045 -3325 -1247
S2 0.674 0.967 1.431 619 3273 2119
O3 -0.424 0.380 2.109 -645 -745 171
O4 1.123 2.287 1.877 -545 -1426 -866
C5 0.238 1.117 -0.247 1240 421 -2028
C6 -0.323 -0.153 -0.787 -1000 -1012 34
O7 0.263 -1.193 -0.915 396 206 -13
O8 -1.647 -0.036 -1.046 -89 798 107
C9 -2.316 -1.180 -1.484 -327 -121 -115
Br10 -2.095 -1.434 -3.384 46 -19 -278
H11 1.791 -1.039 0.983 421 1473 927
H12 2.856 0.385 0.994 1227 840 -679
H13 2.295 -0.232 2.536 -32 73 575
H14 -0.445 1.957 -0.351 -59 -99 285
H15 1.161 1.354 -0.847 -787 -161 701
H16 -1.899 -2.057 -1.020 -73 -249 158
H17 -3.396 -1.051 -1.332 651 70 151